Electron affinities of radicals, computed (gas phase, 298.15 K, from a machine-learned potential, ±0.6 kcal/mol):

radical: anion, electron affinity (kcal/mol)
COC(=O)[C]1SCC(C)(S)C1(N)C=O: COC(=O)[C-]1SCC(C)(S)C1(N)C=O, 47.7
COC(=O)C1SCC(C)(S)C1([NH])C=O: COC(=O)C1SCC(C)(S)C1([NH-])C=O, 51.5
COC(=O)C1SCC(C)([S])C1(N)C=O: COC(=O)C1SCC(C)([S-])C1(N)C=O, 68.6